# Reaction enthalpies from bond strengths, computed (gas phase, 298.15 K, bond dissociation enthalpies in kJ/mol, machine-learned potential, ±2 kJ/mol)

C=C(N)COC=CN + N → NN + C=CCOC=CN
Broken: N-C in C=C(N)COC=CN 439, N-H in N 449
Formed: N-N in NN 274, C-H in C=CCOC=CN 461
ΔH = 888 - 735 = 153 kJ/mol